Geometry, computed (isolated molecules, Å, at the energy minimum)

FC(F)(F)OCSSCCc1ccccc1, C10H11F3OS2:

27
C10H11F3OS2
C -0.339 -1.656 0.136
C 0.078 -0.047 4.106
C 0.909 0.392 3.081
H -1.749 -2.313 2.369
S 0.480 -1.218 -3.171
H -2.207 -0.658 -0.317
C 0.782 -0.141 1.803
F 1.086 3.259 -1.628
H 1.658 1.146 3.277
C 0.648 0.486 -3.680
C -1.188 -0.712 -0.705
C 0.799 2.629 -2.751
H -1.526 -1.370 4.639
H 1.516 0.541 -4.337
C -1.004 -1.551 2.566
H -0.807 -2.641 0.157
H -0.253 0.808 -4.196
O 0.868 1.309 -2.520
C -0.879 -1.021 3.846
C -0.176 -1.120 1.532
S -1.411 -1.258 -2.424
F -0.417 3.015 -3.151
H 1.430 0.203 1.007
H 0.638 -1.766 -0.337
H 0.178 0.364 5.100
F 1.658 3.027 -3.696
H -0.773 0.294 -0.708

Rotational constants (GHz): 0.572, 0.227, 0.178

Cc1ccc([SiH2]C[C@@H]2CO2)cc1, C10H14OSi:

26
C10H14OSi
H 3.259 3.078 -1.373
C 0.032 0.247 -1.457
Si -0.443 -2.388 -0.483
C 0.652 1.491 -1.475
H -0.804 0.067 -2.122
H 3.009 0.949 0.882
C 2.172 0.757 0.222
C 1.552 -0.486 0.240
O -3.134 -0.774 2.165
H -2.074 -3.330 1.125
H 0.294 2.260 -2.147
H 1.922 -1.246 0.919
H 2.813 3.366 0.305
H -2.792 0.939 0.946
H 1.740 3.883 -0.999
H -3.344 -1.367 0.153
H 0.513 -3.506 -0.340
H -0.964 -2.210 1.905
C 0.466 -0.768 -0.598
C 1.731 1.765 -0.636
C -2.292 0.089 1.392
C -2.595 -1.264 0.932
C -1.578 -2.364 1.013
H -1.317 0.285 1.823
C 2.421 3.098 -0.675
H -1.239 -2.571 -1.716

Rotational constants (GHz): 1.377, 0.473, 0.409

C#CC[C@@H]1C(=O)NC(=O)[C@H]1N, C7H8N2O2:

19
C7H8N2O2
H -1.167 -0.843 -0.409
C -0.571 1.383 0.850
C 0.685 1.270 -1.327
C -0.865 0.697 2.106
H 1.356 0.478 0.516
H -0.148 2.368 1.046
C -0.067 -0.826 -0.398
H 0.093 -1.929 1.297
H -1.501 1.541 0.299
N 0.530 -1.885 0.387
N 0.695 0.293 -2.309
C 0.361 -0.968 -1.852
C -1.092 0.090 3.123
H 0.381 -2.772 -0.080
O 0.877 2.444 -1.513
H -1.297 -0.419 4.032
O 0.388 -1.983 -2.498
C 0.402 0.577 -0.005
H 0.940 0.483 -3.267

Rotational constants (GHz): 1.607, 0.938, 0.622

Nc1ccc(-c2cc(C3CC3)no2)cc1, C12H12N2O:

27
C12H12N2O
N 3.558 -3.978 -0.437
C 1.401 -1.179 0.619
H -3.829 3.426 1.906
H -0.325 1.254 1.297
C -1.814 1.728 -0.323
O -1.172 0.143 -1.641
H 1.265 -0.547 1.486
C 0.803 -1.823 -1.614
C -1.903 3.963 0.935
H -0.849 3.830 1.128
N -2.072 1.202 -1.495
H 3.419 -4.736 -1.084
C 0.608 -0.986 -0.514
C -2.864 3.039 1.617
H -2.212 4.980 0.755
C -2.594 2.882 0.143
C -0.398 0.066 -0.543
C 2.555 -3.013 -0.448
C 2.361 -2.176 0.655
C -0.753 1.045 0.333
H -2.460 2.282 2.272
H 1.904 -3.459 -2.446
H 2.968 -2.310 1.541
H 3.815 -4.310 0.477
H -3.371 3.190 -0.540
H 0.197 -1.689 -2.498
C 1.763 -2.822 -1.583

Rotational constants (GHz): 2.064, 0.257, 0.233

C=C(/C=C/[Si](C)(C)C)c1ccco1, C11H16OSi:

29
C11H16OSi
H 0.803 2.007 -2.916
C 0.625 -2.985 1.415
C -0.062 -1.983 0.836
H 1.656 -2.840 1.705
H 3.350 1.033 0.378
C -2.518 -1.335 0.299
C 0.600 -0.692 0.607
H 1.520 -0.573 1.172
C 2.683 1.860 0.625
H -2.503 -0.269 0.430
H 2.415 1.776 1.679
H 0.578 4.261 -0.170
Si 1.170 1.870 -0.468
H 2.327 1.198 -2.556
C -3.649 -2.155 -0.007
H -0.686 0.125 -0.812
H -0.241 3.255 1.027
H -4.660 -1.837 -0.186
C 1.675 2.021 -2.261
C -1.454 -2.176 0.442
C 0.066 3.310 -0.018
H -3.654 -4.377 -0.224
H 0.176 -3.950 1.590
C -3.190 -3.429 -0.030
H 2.209 2.956 -2.438
H -0.837 3.317 -0.631
C 0.218 0.287 -0.232
O -1.860 -3.465 0.242
H 3.245 2.787 0.499

Rotational constants (GHz): 1.329, 0.323, 0.287

CC(C)CC(=O)c1cccc(F)c1, C11H13FO:

26
C11H13FO
F 4.668 1.444 1.355
C 3.441 2.352 -0.423
C 1.446 0.456 0.060
H -3.878 -2.273 -0.517
H -1.274 0.479 -0.423
H 4.228 3.074 -0.585
C 3.563 1.419 0.594
C 1.300 1.385 -0.970
O 0.630 -1.438 1.195
C 0.409 -0.584 0.361
H -2.946 -0.053 1.391
C 2.297 2.325 -1.210
H -0.651 -0.788 -1.453
H -2.759 -1.966 -1.847
C -1.959 -1.495 0.119
C -0.892 -0.547 -0.412
C 2.596 0.471 0.852
H -3.221 -1.729 1.861
H -3.564 -0.620 -1.039
H 2.716 -0.248 1.648
H 2.182 3.041 -2.010
C -2.474 -1.035 1.478
H 0.416 1.378 -1.591
H -1.669 -0.969 2.206
C -3.104 -1.597 -0.881
H -1.502 -2.479 0.239

Rotational constants (GHz): 1.981, 0.361, 0.320